Conformers, calculated (isolated molecules, atoms numbered as in the SMILES, hydrogens last, from a machine-learned potential, ±0.4 kJ/mol)

CS[C@@H]1c2ncnnc2[C@@H](CC(=O)c2c[nH]nn2)[C@@H]2CCS[C@@H]21

conformer: shape | ΔE (kJ/mol)
- 1: C1-S2-C3-C4 -68°; C9-C10-C11-C12 58°; C10-C11-C12-O13 8°; C11-C12-C14-C15 176° | 0.00
- 2: C1-S2-C3-C4 -78°; C9-C10-C11-C12 61°; C10-C11-C12-O13 -3°; C11-C12-C14-C15 175° | 3.85
- 3: C1-S2-C3-C4 175°; C9-C10-C11-C12 60°; C10-C11-C12-O13 -2°; C11-C12-C14-C15 174° | 4.59
- 4: C1-S2-C3-C4 -80°; C9-C10-C11-C12 -64°; C10-C11-C12-O13 126°; C11-C12-C14-C15 172° | 10.80

CS[C@@H]1c2ncnnc2[C@@H](CC(=O)c2c[nH]nn2)[C@@H]2CCS[C@H]21

- 1: C1-S2-C3-C4 -85°; C9-C10-C11-C12 59°; C10-C11-C12-O13 -4°; C11-C12-C14-C15 174° | 0.00
- 2: C1-S2-C3-C4 -85°; C9-C10-C11-C12 -74°; C10-C11-C12-O13 -41°; C11-C12-C14-C15 -178° | 2.54
- 3: C1-S2-C3-C4 55°; C9-C10-C11-C12 59°; C10-C11-C12-O13 -5°; C11-C12-C14-C15 174° | 2.79
- 4: C1-S2-C3-C4 -85°; C9-C10-C11-C12 -153°; C10-C11-C12-O13 21°; C11-C12-C14-C15 -172° | 3.81

CS[C@@H]1c2ncnnc2[C@@H](CC(=O)c2c[nH]nn2)[C@H]2CCS[C@@H]21

- 1: C1-S2-C3-C4 -75°; C9-C10-C11-C12 -156°; C10-C11-C12-O13 20°; C11-C12-C14-C15 -174° | 0.00
- 2: C1-S2-C3-C4 -77°; C9-C10-C11-C12 -58°; C10-C11-C12-O13 -89°; C11-C12-C14-C15 -172° | 0.17
- 3: C1-S2-C3-C4 -140°; C9-C10-C11-C12 -156°; C10-C11-C12-O13 22°; C11-C12-C14-C15 -174° | 0.95
- 4: C1-S2-C3-C4 -77°; C9-C10-C11-C12 -55°; C10-C11-C12-O13 113°; C11-C12-C14-C15 172° | 2.24
- 5: C1-S2-C3-C4 -72°; C9-C10-C11-C12 60°; C10-C11-C12-O13 -15°; C11-C12-C14-C15 172° | 3.59